# Calculated geometry of C=CC[C@H]1CCC=C[C@H]1C=O, C10H14O (isolated molecules, Å, at the energy minimum)

Rotational constants (GHz): 1.854, 0.821, 0.719

25
C10H14O
C -1.6894 -0.4494 0.2017
H 1.1583 2.4909 -0.9161
C 0.4522 0.4045 -0.7864
H 2.3523 1.1728 2.4558
C 0.5400 1.8290 -0.2798
H 0.0108 -1.4274 2.1325
H -1.9247 0.5656 0.5261
H 0.2080 0.9422 -2.9342
C -0.2910 0.4617 -2.1010
C 2.7443 0.2571 2.0324
H 0.1300 0.3283 2.0891
H -1.9768 0.0185 -3.2443
H -2.3247 -1.7876 -1.3714
C 0.4324 -0.5843 1.5778
C 1.9253 -0.6888 1.5729
H 0.0448 -1.5971 -0.2656
H 3.8179 0.1381 2.0041
H 1.4876 0.1165 -1.0005
H -3.3305 -0.3710 -1.2047
H 2.3506 -1.5942 1.1490
C -2.2939 -0.7116 -1.1726
H -2.1188 -1.1325 0.9366
O -0.0163 2.2738 0.6944
C -1.5160 -0.0415 -2.2656
C -0.1725 -0.6137 0.1697